## Geometry and vibrations, computed (isolated molecules, Å, at the energy minimum)

### Cc1ccc(S(=O)(=O)[C@@H]2C[C@@H](S(N)(=O)=O)C[C@@H]2C(F)F)cc1, C13H17F2NO4S2

39
C13H17F2NO4S2
C -3.857 1.107 -3.710
C -3.064 0.382 -2.662
C -1.913 -0.328 -3.010
C -1.188 -1.027 -2.055
C -1.624 -1.014 -0.734
S -0.703 -1.876 0.489
O 0.124 -2.846 -0.173
O -1.593 -2.283 1.539
C 0.350 -0.613 1.173
C 1.418 -0.085 0.219
C 2.434 0.587 1.161
S 2.287 2.355 1.115
N 2.730 2.725 -0.426
O 3.260 2.895 2.011
O 0.898 2.684 1.240
C 2.118 0.102 2.597
C 1.112 -1.047 2.436
C 1.823 -2.383 2.345
F 2.376 -2.653 3.558
F 2.858 -2.319 1.457
C -2.769 -0.317 -0.361
C -3.480 0.378 -1.329
H -4.549 0.424 -4.204
H -3.204 1.524 -4.475
H -4.439 1.915 -3.275
H -1.585 -0.335 -4.041
H -0.305 -1.590 -2.319
H -0.325 0.197 1.458
H 1.893 -0.911 -0.304
H 1.006 0.602 -0.517
H 3.460 0.369 0.873
H 2.004 3.248 -0.894
H 3.623 3.196 -0.449
H 3.016 -0.206 3.124
H 1.655 0.902 3.173
H 0.435 -1.124 3.284
H 1.190 -3.220 2.062
H -3.098 -0.337 0.669
H -4.372 0.923 -1.049

Harmonic vibrations (cm^-1): 18, 25, 29, 38, 42, 58, 79, 100, 117, 138, 155, 163, 179, 198, 236, 249, 271, 276, 283, 327, 331, 352, 374, 398, 410, 425, 462, 479, 496, 516, 538, 558, 589, 616, 634, 638, 642, 690, 715, 721, 783, 816, 829, 842, 859, 882, 901, 937, 944, 974, 979, 991, 996, 1012, 1037, 1040, 1065, 1086, 1094, 1106, 1117, 1123, 1129, 1158, 1173, 1186, 1190, 1202, 1210, 1242, 1257, 1274, 1292, 1300, 1304, 1324, 1333, 1347, 1363, 1375, 1378, 1400, 1408, 1419, 1431, 1444, 1493, 1497, 1500, 1504, 1534, 1594, 1621, 1650, 3043, 3066, 3081, 3088, 3111, 3112, 3115, 3135, 3143, 3144, 3148, 3181, 3183, 3205, 3207, 3538, 3650
Zero-point energy: 8.224 eV
Entropy at 298.15 K (vibrations below 60 cm^-1 counted as 60): 644.7 J/(mol K)
Rotational constants (GHz): 0.312, 0.182, 0.131

### Cc1ccc(S(=O)(=O)[C@@H]2C[C@@H](S(N)(=O)=O)C[C@H]2C(F)F)cc1, C13H17F2NO4S2

39
C13H17F2NO4S2
C 2.719 0.478 4.919
C 2.404 0.330 3.459
C 2.530 1.418 2.592
C 2.274 1.284 1.235
C 1.878 0.044 0.741
S 1.522 -0.124 -0.972
O 1.417 -1.524 -1.277
O 2.423 0.713 -1.715
C -0.098 0.597 -1.155
C -1.200 -0.214 -0.450
C -1.924 -0.918 -1.595
S -3.578 -1.409 -1.194
N -3.341 -2.511 0.006
O -4.108 -2.091 -2.332
O -4.251 -0.290 -0.613
C -1.900 0.107 -2.726
C -0.452 0.601 -2.664
C -0.221 1.946 -3.302
F -0.636 1.914 -4.594
F -0.963 2.902 -2.672
C 1.746 -1.055 1.582
C 2.012 -0.903 2.937
H 2.153 -0.234 5.517
H 2.489 1.483 5.270
H 3.779 0.297 5.101
H 2.837 2.379 2.985
H 2.396 2.120 0.561
H -0.020 1.609 -0.759
H -0.810 -0.909 0.291
H -1.888 0.470 0.046
H -1.401 -1.830 -1.886
H -3.595 -3.441 -0.296
H -3.824 -2.233 0.848
H -2.588 0.922 -2.495
H -2.162 -0.313 -3.692
H 0.189 -0.111 -3.190
H 0.822 2.257 -3.278
H 1.454 -2.010 1.169
H 1.916 -1.754 3.598

Harmonic vibrations (cm^-1): 23, 25, 31, 37, 45, 55, 67, 76, 105, 143, 151, 168, 170, 204, 218, 236, 254, 276, 298, 320, 337, 351, 371, 410, 412, 425, 456, 483, 495, 514, 538, 554, 576, 584, 613, 642, 654, 672, 716, 738, 763, 820, 832, 835, 860, 900, 910, 923, 957, 978, 979, 997, 1002, 1012, 1038, 1065, 1074, 1092, 1104, 1114, 1117, 1129, 1130, 1153, 1178, 1189, 1192, 1203, 1231, 1241, 1242, 1278, 1288, 1296, 1324, 1333, 1341, 1356, 1364, 1366, 1385, 1413, 1416, 1420, 1427, 1430, 1493, 1497, 1499, 1512, 1535, 1593, 1620, 1649, 3044, 3060, 3068, 3072, 3084, 3097, 3113, 3117, 3135, 3136, 3151, 3182, 3182, 3201, 3208, 3537, 3649
Zero-point energy: 8.219 eV
Entropy at 298.15 K (vibrations below 60 cm^-1 counted as 60): 651.1 J/(mol K)
Rotational constants (GHz): 0.313, 0.160, 0.123